Calculated conformers (isolated molecules, atoms numbered as in the SMILES, hydrogens last, machine-learned potential, ±0.1 kcal/mol):

COC(=O)[C@H]1[C@H](O)CC[C@]1(OC)C(=O)n1cnnc1:

conformer	shape	ΔE (kcal/mol)
1	C1-O2-C3-O4 -1°; O2-C3-C5-C6 -167°; C5-C6-O7-H25 71°; C9-C10-O11-C12 -51°; C9-C10-C13-O14 -39°	0.00
2	C1-O2-C3-O4 2°; O2-C3-C5-C6 -42°; C5-C6-O7-H25 -53°; C9-C10-O11-C12 -177°; C9-C10-C13-O14 -99°; hydrogen bond O7-H···O14 2.10 Å	0.62
3	C1-O2-C3-O4 -3°; O2-C3-C5-C6 144°; C5-C6-O7-H25 -163°; C9-C10-O11-C12 -61°; C9-C10-C13-O14 1°	1.19
4	C1-O2-C3-O4 -1°; O2-C3-C5-C6 32°; C5-C6-O7-H25 67°; C9-C10-O11-C12 -51°; C9-C10-C13-O14 -42°	1.30
5	C1-O2-C3-O4 2°; O2-C3-C5-C6 -43°; C5-C6-O7-H25 -81°; C9-C10-O11-C12 -59°; C9-C10-C13-O14 -15°; hydrogen bond O7-H···O14 2.23 Å	2.71

COC(=O)[C@H]1[C@H](O)CC[C@@]1(OC)C(=O)n1cnnc1:

conformer	shape	ΔE (kcal/mol)
1	C1-O2-C3-O4 1°; O2-C3-C5-C6 45°; C5-C6-O7-H25 68°; C9-C10-O11-C12 -176°; C9-C10-C13-O14 87°	0.00
2	C1-O2-C3-O4 -1°; O2-C3-C5-C6 70°; C5-C6-O7-H25 64°; C9-C10-O11-C12 62°; C9-C10-C13-O14 0°	0.07
3	C1-O2-C3-O4 -3°; O2-C3-C5-C6 125°; C5-C6-O7-H25 180°; C9-C10-O11-C12 58°; C9-C10-C13-O14 7°	0.14
4	C1-O2-C3-O4 -3°; O2-C3-C5-C6 -160°; C5-C6-O7-H25 68°; C9-C10-O11-C12 -56°; C9-C10-C13-O14 52°	0.54

COC(=O)[C@H]1[C@H](NN)[C@H](O)CN[C@@H]1OC(=O)[C@@H]1[C@@H](O)[C@@H]1[N+](=O)[O-]:

conformer	shape	ΔE (kcal/mol)
1	C1-O2-C3-O4 -3°; O2-C3-C5-C6 91°; C5-C6-N7-N8 159°; C6-N7-N8-H30 84°; C6-C9-O10-H33 34°; C3 on C5 equatorial; N7 on C6 equatorial; O10 on C9 axial; O14 on C13 equatorial	0.00
2	C1-O2-C3-O4 8°; O2-C3-C5-C6 -36°; C5-C6-N7-N8 164°; C6-N7-N8-H30 157°; C6-C9-O10-H33 41°; C3 on C5 equatorial; N7 on C6 equatorial; O10 on C9 axial; O14 on C13 equatorial	0.17
3	C1-O2-C3-O4 -5°; O2-C3-C5-C6 159°; C5-C6-N7-N8 163°; C6-N7-N8-H30 -35°; C6-C9-O10-H33 35°; C3 on C5 equatorial; N7 on C6 equatorial; O10 on C9 axial; O14 on C13 equatorial	1.50
4	C1-O2-C3-O4 -2°; O2-C3-C5-C6 108°; C5-C6-N7-N8 162°; C6-N7-N8-H30 156°; C6-C9-O10-H33 41°; C3 on C5 equatorial; N7 on C6 equatorial; O10 on C9 axial; O14 on C13 equatorial	2.63
5	C1-O2-C3-O4 -4°; O2-C3-C5-C6 145°; C5-C6-N7-N8 -84°; C6-N7-N8-H30 139°; C6-C9-O10-H33 35°; C3 on C5 equatorial; N7 on C6 equatorial; O10 on C9 axial; O14 on C13 equatorial	4.24

COC(=O)[C@H]1[C@H](NN)[C@@H](O)CN[C@@H]1OC(=O)[C@H]1[C@@H](O)[C@@H]1[N+](=O)[O-]:

conformer	shape	ΔE (kcal/mol)
1	C1-O2-C3-O4 -3°; O2-C3-C5-C6 -125°; C5-C6-N7-N8 60°; C6-N7-N8-H30 93°; C6-C9-O10-H33 -173°; C3 on C5 axial; N7 on C6 axial; O10 on C9 axial; O14 on C13 axial; hydrogen bond N7-H···O19 2.22 Å	0.00
2	C1-O2-C3-O4 3°; O2-C3-C5-C6 -89°; C5-C6-N7-N8 168°; C6-N7-N8-H30 155°; C6-C9-O10-H33 -39°; C3 on C5 equatorial; N7 on C6 equatorial; O10 on C9 equatorial; O14 on C13 equatorial	1.36
3	C1-O2-C3-O4 -1°; O2-C3-C5-C6 107°; C5-C6-N7-N8 -175°; C6-N7-N8-H30 103°; C6-C9-O10-H33 -40°; hydrogen bond O19-H···O16 1.93 Å	1.46
4	C1-O2-C3-O4 3°; O2-C3-C5-C6 58°; C5-C6-N7-N8 160°; C6-N7-N8-H30 90°; C6-C9-O10-H33 178°; C3 on C5 axial; N7 on C6 axial; O10 on C9 axial; O14 on C13 axial; hydrogen bond O19-H···O16 1.94 Å	2.49
5	C1-O2-C3-O4 6°; O2-C3-C5-C6 -37°; C5-C6-N7-N8 171°; C6-N7-N8-H30 158°; C6-C9-O10-H33 -39°; C3 on C5 equatorial; N7 on C6 equatorial; O10 on C9 equatorial; O14 on C13 equatorial	3.30